# Proton affinities of CC(C)c1ccc2ccc(S(C)(=O)=O)nc2c1 (computed, isolated molecules, 298.15 K, from a machine-learned potential, ±0.6 kcal/mol)

{"ion_formed": "CC(C)c1ccc2ccc(S(C)(=O)=O)[nH+]c2c1", "atom": "N", "proton_affinity_kcal_per_mol": 224.1}
{"ion_formed": "CC(C)c1ccc2ccc(S(C)(=O)=[OH+])nc2c1", "atom": "O", "proton_affinity_kcal_per_mol": 207.1}